Conformers, calculated (gas phase, atoms numbered as in the SMILES, hydrogens last, from a machine-learned potential, ±0.1 kcal/mol)

C=C[C@H](C[C@@H](C=C)[C@H]1CO1)OC(F)(F)F:

conformer: shape, energy above the lowest (kcal/mol)
1: C1-C2-C3-C4 -120°; C2-C3-C4-C5 66°; C3-C4-C5-C6 68°; C4-C5-C6-C7 -123°; C4-C5-C8-C9 -26°, 0.00
2: C1-C2-C3-C4 -115°; C2-C3-C4-C5 -179°; C3-C4-C5-C6 -180°; C4-C5-C6-C7 -121°; C4-C5-C8-C9 97°, 0.23
3: C1-C2-C3-C4 1°; C2-C3-C4-C5 78°; C3-C4-C5-C6 78°; C4-C5-C6-C7 -120°; C4-C5-C8-C9 -24°, 0.76
4: C1-C2-C3-C4 5°; C2-C3-C4-C5 74°; C3-C4-C5-C6 63°; C4-C5-C6-C7 -123°; C4-C5-C8-C9 90°, 1.60
5: C1-C2-C3-C4 -115°; C2-C3-C4-C5 172°; C3-C4-C5-C6 71°; C4-C5-C6-C7 -129°; C4-C5-C8-C9 -146°, 1.62

C=C[C@H](C[C@@H](C=C)[C@@H]1CO1)OC(F)(F)F:

1: C1-C2-C3-C4 -117°; C2-C3-C4-C5 171°; C3-C4-C5-C6 163°; C4-C5-C6-C7 -121°; C4-C5-C8-C9 140°, 0.00
2: C1-C2-C3-C4 -115°; C2-C3-C4-C5 178°; C3-C4-C5-C6 172°; C4-C5-C6-C7 6°; C4-C5-C8-C9 148°, 0.20
3: C1-C2-C3-C4 -115°; C2-C3-C4-C5 175°; C3-C4-C5-C6 74°; C4-C5-C6-C7 -134°; C4-C5-C8-C9 140°, 1.03
4: C1-C2-C3-C4 -116°; C2-C3-C4-C5 66°; C3-C4-C5-C6 62°; C4-C5-C6-C7 -136°; C4-C5-C8-C9 -108°, 1.04
5: C1-C2-C3-C4 -5°; C2-C3-C4-C5 173°; C3-C4-C5-C6 162°; C4-C5-C6-C7 -122°; C4-C5-C8-C9 138°, 1.07

C=C[C@@H](C[C@@H](C=C)OC(F)(F)F)[C@H]1CO1:

1: C1-C2-C3-C4 120°; C2-C3-C4-C5 -174°; C3-C4-C5-C6 69°; C4-C5-C6-C7 -112°; C4-C5-O8-C9 116°, 0.00
2: C1-C2-C3-C4 -6°; C2-C3-C4-C5 -173°; C3-C4-C5-C6 69°; C4-C5-C6-C7 -111°; C4-C5-O8-C9 108°, 0.07
3: C1-C2-C3-C4 -18°; C2-C3-C4-C5 -68°; C3-C4-C5-C6 175°; C4-C5-C6-C7 -118°; C4-C5-O8-C9 136°, 0.64
4: C1-C2-C3-C4 128°; C2-C3-C4-C5 -68°; C3-C4-C5-C6 172°; C4-C5-C6-C7 -118°; C4-C5-O8-C9 142°, 1.38
5: C1-C2-C3-C4 -140°; C2-C3-C4-C5 71°; C3-C4-C5-C6 173°; C4-C5-C6-C7 113°; C4-C5-O8-C9 140°, 1.99

C=C(F)[C@H]1C[C@](F)([C@@H](N)CO)C[C@H](CCO)O1:

1: C1-C2-C4-C5 -144°; C5-C6-C8-N9 51°; C6-C8-N9-H24 76°; C6-C8-C10-O11 -71°; C8-C10-O11-H28 53°; C2 on C4 axial; F7 on C6 axial; C8 on C6 equatorial; C14 on C13 equatorial; hydrogen bond O16-H···O17 1.98 Å, 0.00
2: C1-C2-C4-C5 -143°; C5-C6-C8-N9 -60°; C6-C8-N9-H24 84°; C6-C8-C10-O11 173°; C8-C10-O11-H28 70°; C2 on C4 axial; F7 on C6 axial; C8 on C6 equatorial; C14 on C13 equatorial; hydrogen bond O16-H···O17 1.97 Å, 1.45
3: C1-C2-C4-C5 0°; C5-C6-C8-N9 60°; C6-C8-N9-H24 -75°; C6-C8-C10-O11 -179°; C8-C10-O11-H28 41°; C2 on C4 axial; F7 on C6 axial; C8 on C6 equatorial; C14 on C13 equatorial; hydrogen bond O11-H···N9 2.15 Å, 1.71
4: C1-C2-C4-C5 7°; C5-C6-C8-N9 -63°; C6-C8-N9-H24 82°; C6-C8-C10-O11 174°; C8-C10-O11-H28 -175°; C2 on C4 axial; F7 on C6 axial; C8 on C6 equatorial; C14 on C13 equatorial, 1.72
5: C1-C2-C4-C5 -113°; C5-C6-C8-N9 62°; C6-C8-N9-H24 -78°; C6-C8-C10-O11 179°; C8-C10-O11-H28 43°; hydrogen bond O11-H···N9 2.18 Å, 3.10